Electron affinities of radicals, computed (isolated molecules, 298.15 K, machine-learned potential, ±0.03 eV)

radical: anion | electron affinity (eV)
[NH]Cc1cn[nH]c1C=NC1CCc2nonc2C1: [NH-]Cc1cn[nH]c1C=NC1CCc2nonc2C1 | 1.655
CC(=O)OCOC(=O)N[CH]S(C)(=O)=O: CC(=O)OCOC(=O)N[CH-]S(C)(=O)=O | 2.140
C#CC1CN1CC[O]: C#CC1CN1CC[O-] | 2.204
[CH2]C(=O)OCOC(=O)NCS(C)(=O)=O: [CH2-]C(=O)OCOC(=O)NCS(C)(=O)=O | 2.532
[CH2]S(=O)(=O)CNC(=O)OCOC(C)=O: [CH2-]S(=O)(=O)CNC(=O)OCOC(C)=O | 2.634
N#CCC(=O)C[CH]C=O: N#CCC(=O)C[CH-]C=O | 2.728
C=CC1(P(C)C)CC1[CH]C(=O)c1nnon1: C=CC1(P(C)C)CC1[CH-]C(=O)c1nnon1 | 2.729
N#CCC(=O)[CH]CC=O: N#CCC(=O)[CH-]CC=O | 2.783
N#C[CH]C(=O)CCC=O: N#C[CH-]C(=O)CCC=O | 3.101
[C]#CC1CN1CCO: [C-]#CC1CN1CCO | 3.332
N#Cc1ccncc1[O]: N#Cc1ccncc1[O-] | 3.342
NCC1=C(C=NC2CCc3nonc3C2)[N]N=C1: NCc1cn[n-]c1C=NC1CCc2nonc2C1 | 3.646
CC(=O)[N]c1c(S(=O)(=O)Nc2nnno2)n[nH]c1Cl: CC(=O)[N-]c1c(S(=O)(=O)Nc2nnno2)n[nH]c1Cl | 3.838
CC(=O)OCOC(=O)[N]CS(C)(=O)=O: CC(=O)OCOC(=O)[N-]CS(C)(=O)=O | 3.852
CC(=O)NC1=C(Cl)[N]N=C1S(=O)(=O)Nc1nnno1: CC(=O)Nc1c(S(=O)(=O)Nc2nnno2)n[n-]c1Cl | 4.437
CC(=O)Nc1c(S(=O)(=O)[N]c2nnno2)n[nH]c1Cl: CC(=O)Nc1c(S(=O)(=O)[N-]c2nnno2)n[nH]c1Cl | 5.054